**Computed conformers (isolated molecules, atoms numbered as in the SMILES, hydrogens last, machine-learned potential, ±0.004 eV)**

C#CCC[C@](N)(O)C=O

conformer,shape,energy above the lowest (eV)
1,C2-C3-C4-C5 70°; C3-C4-C5-N6 179°; C4-C5-N6-H15 -53°; C4-C5-O7-H17 -135°; C4-C5-C8-O9 133°; hydrogen bond O7-H···O9 2.02 Å,0.000
2,C2-C3-C4-C5 179°; C3-C4-C5-N6 179°; C4-C5-N6-H15 -51°; C4-C5-O7-H17 -124°; C4-C5-C8-O9 122°; hydrogen bond O7-H···O9 2.03 Å,0.022
3,C2-C3-C4-C5 -75°; C3-C4-C5-N6 74°; C4-C5-N6-H15 -166°; C4-C5-O7-H17 -118°; C4-C5-C8-O9 118°; hydrogen bond O7-H···O9 2.02 Å,0.029
4,C2-C3-C4-C5 175°; C3-C4-C5-N6 66°; C4-C5-N6-H15 -55°; C4-C5-O7-H17 -115°; C4-C5-C8-O9 116°; hydrogen bond O7-H···O9 2.02 Å,0.055
5,C2-C3-C4-C5 -76°; C3-C4-C5-N6 -57°; C4-C5-N6-H15 -56°; C4-C5-O7-H17 -112°; C4-C5-C8-O9 109°; hydrogen bond O7-H···O9 2.00 Å,0.064

C#CCC[C@](N)(O)CC

conformer,shape,energy above the lowest (eV)
1,C2-C3-C4-C5 176°; C3-C4-C5-N6 -63°; C4-C5-N6-H15 -177°; C4-C5-O7-H17 50°; C4-C5-C8-C9 55°,0.000
2,C2-C3-C4-C5 -177°; C3-C4-C5-N6 -179°; C4-C5-N6-H15 180°; C4-C5-O7-H17 -173°; C4-C5-C8-C9 -55°,0.003
3,C2-C3-C4-C5 64°; C3-C4-C5-N6 -79°; C4-C5-N6-H15 167°; C4-C5-O7-H17 81°; C4-C5-C8-C9 59°,0.005
4,C2-C3-C4-C5 178°; C3-C4-C5-N6 63°; C4-C5-N6-H15 175°; C4-C5-O7-H17 -173°; C4-C5-C8-C9 -60°,0.030
5,C2-C3-C4-C5 -176°; C3-C4-C5-N6 177°; C4-C5-N6-H15 -180°; C4-C5-O7-H17 179°; C4-C5-C8-C9 -176°,0.033

C#CCC[C@](N)(O)CCl

conformer,shape,energy above the lowest (eV)
1,C2-C3-C4-C5 -82°; C3-C4-C5-N6 -60°; C4-C5-N6-H15 -67°; C4-C5-O7-H17 -173°; C4-C5-C8-Cl9 174°,0.000
2,C2-C3-C4-C5 -177°; C3-C4-C5-N6 175°; C4-C5-N6-H15 -64°; C4-C5-O7-H17 -175°; C4-C5-C8-Cl9 178°,0.014
3,C2-C3-C4-C5 172°; C3-C4-C5-N6 -64°; C4-C5-N6-H15 -55°; C4-C5-O7-H17 -67°; C4-C5-C8-Cl9 62°,0.030
4,C2-C3-C4-C5 78°; C3-C4-C5-N6 171°; C4-C5-N6-H15 82°; C4-C5-O7-H17 155°; C4-C5-C8-Cl9 -64°,0.055
5,C2-C3-C4-C5 -172°; C3-C4-C5-N6 179°; C4-C5-N6-H15 171°; C4-C5-O7-H17 77°; C4-C5-C8-Cl9 -58°,0.056

C#CCC[C@](N)(O)P(C)C

conformer,shape,energy above the lowest (eV)
1,C2-C3-C4-C5 -62°; C3-C4-C5-N6 -172°; C4-C5-N6-H16 -170°; C4-C5-O7-H18 -53°; C4-C5-P8-C9 -64°,0.000
2,C2-C3-C4-C5 176°; C3-C4-C5-N6 61°; C4-C5-N6-H16 -64°; C4-C5-O7-H18 -175°; C4-C5-P8-C9 50°,0.008
3,C2-C3-C4-C5 -72°; C3-C4-C5-N6 73°; C4-C5-N6-H16 -177°; C4-C5-O7-H18 -177°; C4-C5-P8-C9 52°,0.009
4,C2-C3-C4-C5 -78°; C3-C4-C5-N6 58°; C4-C5-N6-H16 74°; C4-C5-O7-H18 161°; C4-C5-P8-C9 164°,0.015
5,C2-C3-C4-C5 177°; C3-C4-C5-N6 -65°; C4-C5-N6-H16 77°; C4-C5-O7-H18 162°; C4-C5-P8-C9 161°,0.027

C#CCC[C@](N)(O)c1ccc([N+](=O)[O-])cc1

conformer,shape,energy above the lowest (eV)
1,C2-C3-C4-C5 -62°; C3-C4-C5-N6 -171°; C4-C5-N6-H22 -180°; C4-C5-O7-H24 -39°; C4-C5-C8-C9 109°,0.000
2,C2-C3-C4-C5 -176°; C3-C4-C5-N6 -178°; C4-C5-N6-H22 -174°; C4-C5-O7-H24 59°; C4-C5-C8-C9 -72°,0.057
3,C2-C3-C4-C5 -177°; C3-C4-C5-N6 175°; C4-C5-N6-H22 43°; C4-C5-O7-H24 80°; C4-C5-C8-C9 -64°,0.076
4,C2-C3-C4-C5 81°; C3-C4-C5-N6 173°; C4-C5-N6-H22 43°; C4-C5-O7-H24 81°; C4-C5-C8-C9 -68°,0.102

C=C(C)[C@](N)(O)CC#N

conformer,shape,energy above the lowest (eV)
1,C1-C2-C4-N5 108°; C2-C4-N5-H15 -175°; C2-C4-O6-H17 -58°; C2-C4-C7-C8 64°,0.000
2,C1-C2-C4-N5 126°; C2-C4-N5-H15 -64°; C2-C4-O6-H17 179°; C2-C4-C7-C8 179°,0.011
3,C1-C2-C4-N5 138°; C2-C4-N5-H15 -176°; C2-C4-O6-H17 64°; C2-C4-C7-C8 -173°,0.034
4,C1-C2-C4-N5 -34°; C2-C4-N5-H15 -171°; C2-C4-O6-H17 -61°; C2-C4-C7-C8 66°,0.049
5,C1-C2-C4-N5 8°; C2-C4-N5-H15 57°; C2-C4-O6-H17 74°; C2-C4-C7-C8 -174°,0.063